Heats of reaction (calculated, gas phase, 298.15 K, ±0.04 eV)

| reaction | type | ΔH (eV) | ΔG (eV) | log10 K |
| --- | --- | --- | --- | --- |
| CC(=O)CNC(=O)c1cccc(NC(C)=O)c1 + O -> CC(=O)CN + CC(=O)Nc1cccc(C(=O)O)c1 | hydrolysis of the C(=O)-N bond | 0.291 | 0.195 | -3.3 |